Computed geometry and vibrations (gas phase, Å, at the energy minimum):

C[C@H](O)/C=C/Cc1ccccc1, C11H14O

26
C[C@H](O)/C=C/Cc1ccccc1
C 2.67 -1.31 1.88
C 1.93 -0.00 2.06
O 1.20 -0.13 3.28
C 1.00 0.28 0.92
C 1.06 1.39 0.18
C 0.17 1.73 -0.98
C -0.90 0.71 -1.26
C -2.14 0.78 -0.63
C -3.11 -0.19 -0.86
C -2.85 -1.25 -1.72
C -1.62 -1.33 -2.35
C -0.65 -0.36 -2.12
H 3.30 -1.50 2.75
H 3.29 -1.27 0.99
H 1.96 -2.13 1.78
H 2.65 0.82 2.14
H 0.62 0.64 3.36
H 0.24 -0.48 0.72
H 1.82 2.12 0.42
H -0.30 2.70 -0.79
H 0.79 1.86 -1.87
H -2.35 1.60 0.04
H -4.07 -0.11 -0.37
H -3.61 -2.00 -1.90
H -1.41 -2.15 -3.03
H 0.31 -0.43 -2.61

Harmonic vibrations (cm^-1): 28, 38, 55, 98, 175, 196, 234, 268, 329, 336, 361, 410, 425, 481, 491, 526, 629, 645, 711, 768, 798, 819, 859, 898, 931, 956, 963, 986, 1001, 1004, 1005, 1021, 1050, 1076, 1100, 1119, 1172, 1180, 1198, 1204, 1233, 1265, 1283, 1328, 1334, 1360, 1362, 1380, 1403, 1432, 1483, 1488, 1493, 1504, 1535, 1634, 1656, 1717, 3002, 3026, 3046, 3061, 3129, 3130, 3134, 3152, 3170, 3172, 3186, 3196, 3208, 3836
Zero-point energy: 139.9 kcal/mol
Entropy at 298.15 K (vibrations below 60 cm^-1 counted as 60): 453.0 J/(mol K)
Rotational constants (GHz): 1.593, 0.466, 0.449

C[C@H](O)/C=C\S(C)(=O)=O, C5H10O3S

19
C[C@H](O)/C=C\S(C)(=O)=O
C -1.83 -1.38 -1.15
C -1.04 -1.19 0.15
O -1.43 -0.02 0.83
C 0.43 -1.30 -0.13
C 1.37 -0.36 -0.28
S 1.16 1.39 -0.28
C 1.16 1.85 1.43
O 2.33 1.93 -0.89
O -0.13 1.72 -0.83
H -2.89 -1.39 -0.92
H -1.62 -0.55 -1.82
H -1.56 -2.31 -1.64
H -1.28 -2.01 0.83
H -1.35 0.72 0.22
H 0.78 -2.32 -0.26
H 2.40 -0.63 -0.48
H 2.11 1.55 1.86
H 1.06 2.93 1.44
H 0.32 1.36 1.92

Harmonic vibrations (cm^-1): 56, 101, 162, 208, 218, 232, 266, 300, 331, 389, 416, 466, 516, 562, 644, 666, 716, 775, 800, 859, 939, 987, 988, 997, 1056, 1108, 1154, 1164, 1232, 1326, 1351, 1353, 1371, 1390, 1409, 1458, 1462, 1476, 1503, 1507, 1673, 3042, 3054, 3058, 3123, 3139, 3140, 3166, 3180, 3195, 3698
Zero-point energy: 96.3 kcal/mol
Entropy at 298.15 K (vibrations below 60 cm^-1 counted as 60): 406.5 J/(mol K)
Rotational constants (GHz): 2.619, 0.970, 0.921

C[C@H](O)/C=C\[N+](=O)[O-], C4H7NO3

15
C[C@H](O)/C=C\[N+](=O)[O-]
C -0.91 0.17 -1.95
C 0.03 0.23 -0.77
O 1.27 -0.31 -1.20
C -0.51 -0.57 0.39
C -0.14 -0.52 1.67
N 0.90 0.35 2.17
O 1.72 0.83 1.39
O 0.89 0.56 3.38
H -1.89 0.56 -1.68
H -1.02 -0.86 -2.28
H -0.52 0.76 -2.77
H 0.17 1.27 -0.46
H 1.91 -0.10 -0.51
H -1.30 -1.28 0.17
H -0.58 -1.10 2.46

Harmonic vibrations (cm^-1): 43, 111, 176, 234, 258, 334, 359, 444, 473, 533, 625, 709, 770, 831, 870, 938, 974, 984, 1083, 1108, 1159, 1240, 1301, 1348, 1390, 1395, 1411, 1443, 1494, 1507, 1583, 1694, 3044, 3048, 3127, 3146, 3163, 3254, 3795
Zero-point energy: 73.5 kcal/mol
Entropy at 298.15 K (vibrations below 60 cm^-1 counted as 60): 370.7 J/(mol K)
Rotational constants (GHz): 4.810, 1.226, 1.068

C[C@H](O)/C=C\[SiH3], C4H10OSi

16
C[C@H](O)/C=C\[SiH3]
C 1.52 0.70 -1.24
C 0.75 -0.53 -0.79
O -0.57 -0.40 -1.30
C 0.75 -0.65 0.71
C -0.26 -0.32 1.51
Si -1.91 0.42 1.02
H 1.55 0.74 -2.33
H 1.02 1.59 -0.87
H 2.53 0.68 -0.85
H 1.22 -1.42 -1.22
H -1.02 -1.24 -1.18
H 1.68 -1.01 1.13
H -0.10 -0.44 2.57
H -2.58 0.77 2.29
H -1.79 1.65 0.23
H -2.80 -0.54 0.33

Harmonic vibrations (cm^-1): 54, 153, 222, 245, 260, 336, 384, 399, 472, 620, 666, 677, 749, 800, 842, 942, 952, 978, 996, 1012, 1055, 1076, 1136, 1214, 1286, 1360, 1394, 1399, 1421, 1492, 1505, 1654, 2226, 2240, 2269, 3007, 3047, 3122, 3130, 3137, 3145, 3829
Zero-point energy: 81.3 kcal/mol
Entropy at 298.15 K (vibrations below 60 cm^-1 counted as 60): 361.4 J/(mol K)
Rotational constants (GHz): 4.718, 1.861, 1.605